Conformers, calculated (gas phase, atoms numbered as in the SMILES, hydrogens last, ±0.004 eV):

NCNC(=O)CO[N+](=O)[O-]:

conformer: shape | relative energy (eV)
- 1: H11-N1-C2-N3 -57°; N1-C2-N3-C4 -69°; C2-N3-C4-O5 -2°; N3-C4-C6-O7 -17°; C4-C6-O7-N8 -76° | 0.000
- 2: H11-N1-C2-N3 -58°; N1-C2-N3-C4 -69°; C2-N3-C4-O5 -1°; N3-C4-C6-O7 -2°; C4-C6-O7-N8 179° | 0.024
- 3: H11-N1-C2-N3 164°; N1-C2-N3-C4 74°; C2-N3-C4-O5 6°; N3-C4-C6-O7 -11°; C4-C6-O7-N8 -77° | 0.051
- 4: H11-N1-C2-N3 59°; N1-C2-N3-C4 67°; C2-N3-C4-O5 5°; N3-C4-C6-O7 158°; C4-C6-O7-N8 -65° | 0.067
- 5: H11-N1-C2-N3 -57°; N1-C2-N3-C4 -70°; C2-N3-C4-O5 1°; N3-C4-C6-O7 163°; C4-C6-O7-N8 -66° | 0.088

C#C[C@H]1NC(=O)[C@H]1SC:

conformer: shape; relative energy (eV)
- 1: C5-C7-S8-C9 33°; 0.000
- 2: C5-C7-S8-C9 -74°; 0.038
- 3: C5-C7-S8-C9 177°; 0.069

C#C[C@H]1NC(=O)[C@@H]1SC:

- 1: C5-C7-S8-C9 -39°; 0.000
- 2: C5-C7-S8-C9 71°; 0.025
- 3: C5-C7-S8-C9 -176°; 0.058

O=C(O)Cc1ccnc(S)n1:

conformer: shape | relative energy (eV)
- 1: O1-C2-O3-H12 -174°; O1-C2-C4-C5 139°; C2-C4-C5-C6 -128°; N8-C9-S10-H17 1°; hydrogen bond O3-H···N11 1.86 Å | 0.000
- 2: O1-C2-O3-H12 -175°; O1-C2-C4-C5 142°; C2-C4-C5-C6 -131°; N8-C9-S10-H17 -178°; hydrogen bond O3-H···N11 1.83 Å | 0.017
- 3: O1-C2-O3-H12 0°; O1-C2-C4-C5 14°; C2-C4-C5-C6 -63°; N8-C9-S10-H17 0° | 0.023
- 4: O1-C2-O3-H12 0°; O1-C2-C4-C5 14°; C2-C4-C5-C6 -63°; N8-C9-S10-H17 179° | 0.029
- 5: O1-C2-O3-H12 0°; O1-C2-C4-C5 69°; C2-C4-C5-C6 -48°; N8-C9-S10-H17 0° | 0.035

O=S(=O)(Nc1nnon1)c1ccc(F)s1:

- 1: O1-S2-N4-C5 -175°; S2-N4-C5-N6 171°; O1-S2-C10-C11 -159° | 0.000
- 2: O1-S2-N4-C5 50°; S2-N4-C5-N6 172°; O1-S2-C10-C11 152° | 0.034
- 3: O1-S2-N4-C5 154°; S2-N4-C5-N6 44°; O1-S2-C10-C11 13° | 0.053

CN[C@]1(C(=O)n2cnnn2)S[C@H](O)[C@H](C(N)=O)C[C@H]1C(=O)OC:

- 1: C1-N2-C3-C4 178°; N2-C3-C4-O5 150°; C3-C4-N6-C7 178°; S11-C12-O13-H30 -80°; C12-C14-C15-N16 -149°; N2 on C3 equatorial; C4 on C3 axial; O13 on C12 equatorial; C15 on C14 axial; C20 on C19 equatorial; hydrogen bond N2-H···N10 1.99 Å; hydrogen bond O13-H···O17 1.83 Å | 0.000
- 2: C1-N2-C3-C4 60°; N2-C3-C4-O5 26°; C3-C4-N6-C7 175°; S11-C12-O13-H30 -52°; C12-C14-C15-N16 -16°; N2 on C3 axial; C4 on C3 equatorial; O13 on C12 axial; C15 on C14 equatorial; C20 on C19 axial; hydrogen bond O13-H···N2 1.89 Å; hydrogen bond N16-H···O13 2.00 Å | 0.028
- 3: C1-N2-C3-C4 65°; N2-C3-C4-O5 -152°; C3-C4-N6-C7 180°; S11-C12-O13-H30 67°; C12-C14-C15-N16 47°; N2 on C3 equatorial; C4 on C3 axial; O13 on C12 equatorial; C15 on C14 axial; C20 on C19 equatorial; hydrogen bond N16-H···O13 1.98 Å | 0.111
- 4: C1-N2-C3-C4 164°; N2-C3-C4-O5 -14°; C3-C4-N6-C7 -180°; S11-C12-O13-H30 -77°; C12-C14-C15-N16 -157°; hydrogen bond O13-H···O17 1.84 Å | 0.133
- 5: C1-N2-C3-C4 -74°; N2-C3-C4-O5 116°; C3-C4-N6-C7 176°; S11-C12-O13-H30 -172°; C12-C14-C15-N16 141°; N2 on C3 axial; C4 on C3 equatorial; O13 on C12 axial; C15 on C14 equatorial; C20 on C19 axial; hydrogen bond N2-H···O13 2.17 Å; hydrogen bond O13-H···O17 1.87 Å | 0.187